Isomers, calculated (isolated molecules, 298.15 K):

C13H20N4O (±3 kJ/mol):

| isomer | relative enthalpy (kJ/mol) |
| --- | --- |
| COCC[C@](C)(C/C=N/C1CC1)c1nccnn1 | 403.1 |
| CCOc1ncc(C#C[C@H]2CCC[C@H](NN)C2)[nH]1 | 341.5 |
| C[C@H](N[C@@]12CCN[C@@H]1CNC2)c1cnccc1O | 140.6 |
| O=C(N[C@@]12CCCC[C@H]1CCCC2)c1ncn[nH]1 | 0.0 |

C9H14BrF2N3OSi (±1.1 kJ/mol):

| isomer | relative enthalpy (kJ/mol) |
| --- | --- |
| C[Si](C)(C)[C@H](c1nncc(Br)n1)[C@H](O)C(F)F | 10.0 |
| C[Si](C)(C)[C@H](c1nncc(Br)n1)[C@@H](O)C(F)F | 0.0 |

C11H12FNO (±1 kJ/mol):

| isomer | relative enthalpy (kJ/mol) |
| --- | --- |
| C=C(N)CO/C=C\c1ccc(F)cc1 | 0.0 |
| C=C(N)CO/C=C/c1ccc(F)cc1 | 3.4 |

C8H14ClNO2 (±0.9 kJ/mol):

| isomer | relative enthalpy (kJ/mol) |
| --- | --- |
| CO/C(CCCl)=N\CCC(C)=O | 21.0 |
| CO/C(CCCl)=N/CCC(C)=O | 0.0 |

C9H10N2O3 (±1 kJ/mol):

| isomer | relative enthalpy (kJ/mol) |
| --- | --- |
| Nc1ccc(/C=C\[C@H](O)[N+](=O)[O-])cc1 | 8.7 |
| Nc1ccc(/C=C/[C@H](O)[N+](=O)[O-])cc1 | 0.0 |

C7H9NO2 (±0.8 kJ/mol):

| isomer | relative enthalpy (kJ/mol) |
| --- | --- |
| C#CC/C=N/COC(C)=O | 0.0 |
| C#CC/C=N\COC(C)=O | 12.7 |

C9H9F3N2O (±1 kJ/mol):

| isomer | relative enthalpy (kJ/mol) |
| --- | --- |
| Nc1ccc(/C=N\COC(F)(F)F)cc1 | 28.3 |
| Nc1ccc(/C=N/COC(F)(F)F)cc1 | 0.0 |

C16H16S (±1.1 kJ/mol):

| isomer | relative enthalpy (kJ/mol) |
| --- | --- |
| C1=C[C@H](c2cccs2)[C@H](c2ccccc2)CC1 | 1.0 |
| C1=C[C@H](c2cccs2)[C@@H](c2ccccc2)CC1 | 0.0 |